Calculated reaction enthalpies from bond strengths (gas phase, 298.15 K, bond dissociation enthalpies in kJ/mol, ±2 kJ/mol):

CC(=O)Nc1nccs1 + O -> CC(=O)Nc1nc(O)cs1 + [H][H]: ΔH 58.7 kJ/mol
  broken: C-H in CC(=O)Nc1nccs1 479.5, O-H in O 496.4
  formed: C-O in CC(=O)Nc1nc(O)cs1 481.8, H-H in [H][H] 435.4

CC(=O)OC(C)CBr + CCl -> C + CC(=O)OC(CCl)CBr: ΔH -12.0 kJ/mol
  broken: H-C in CC(=O)OC(C)CBr 432.3, C-Cl in CCl 349.7
  formed: H-C in C 438.0, C-Cl in CC(=O)OC(CCl)CBr 356.0